Conformers of CC(C)(C)CC[C@@H](CC1CC1)S(C)(=O)=O, calculated (gas phase, atoms numbered as in the SMILES, hydrogens last, ±0.1 kcal/mol):

conformer: shape | energy above the lowest (kcal/mol)
1: C1-C2-C5-C6 -63°; C2-C5-C6-C7 178°; C5-C6-C7-C8 -55°; C6-C7-C8-C9 -56°; C7-C8-C9-C10 -149° | 0.00
2: C1-C2-C5-C6 64°; C2-C5-C6-C7 -174°; C5-C6-C7-C8 78°; C6-C7-C8-C9 -151°; C7-C8-C9-C10 151° | 0.15
3: C1-C2-C5-C6 -60°; C2-C5-C6-C7 -180°; C5-C6-C7-C8 -55°; C6-C7-C8-C9 -58°; C7-C8-C9-C10 -147° | 0.20
4: C1-C2-C5-C6 57°; C2-C5-C6-C7 173°; C5-C6-C7-C8 -56°; C6-C7-C8-C9 -55°; C7-C8-C9-C10 -147° | 0.28
5: C1-C2-C5-C6 -57°; C2-C5-C6-C7 -168°; C5-C6-C7-C8 175°; C6-C7-C8-C9 -64°; C7-C8-C9-C10 -77° | 1.08